Distorted molecules: computed forces (eV/Å, ±0.009) and positions (Å); atoms in the order of the SMILES, hydrogens last

FC(F)(F)c1ccc(/N=C\C=C/C2CC2)cc1

Energy above the relaxed shape: 2.702 eV

atom Fx Fy Fz x y z
F1 0.011 0.006 0.016 -5.336 -0.279 -2.817
C2 -0.045 0.003 -0.044 -4.547 0.646 -2.252
F3 0.001 -0.007 0.011 -5.334 1.460 -1.544
F4 0.009 -0.003 0.011 -4.038 1.373 -3.261
C5 0.062 -0.025 0.042 -3.470 0.026 -1.420
C6 -0.011 0.062 -0.057 -3.252 0.428 -0.109
C7 0.032 -0.049 -0.066 -2.227 -0.147 0.631
C8 -2.381 -0.376 -0.786 -1.412 -1.123 0.061
N9 -7.187 -2.623 -1.451 -0.413 -1.758 0.822
C10 11.575 -3.918 7.154 0.510 -1.028 0.788
C11 -0.798 4.407 -2.951 1.149 0.079 0.398
C12 0.295 -0.583 0.500 2.361 0.628 0.593
C13 -0.116 -0.149 0.035 3.465 0.105 1.405
C14 0.020 0.083 -0.030 4.876 0.345 0.912
C15 0.039 0.041 -0.030 4.369 1.105 2.092
C16 -0.053 0.085 0.060 -1.646 -1.536 -1.253
C17 -0.016 0.037 -0.071 -2.664 -0.958 -1.991
H18 -0.007 0.008 0.004 -3.880 1.186 0.333
H19 -0.013 -0.014 0.023 -2.054 0.155 1.655
H20 -1.545 1.882 -1.722 1.441 -1.733 1.580
H21 0.365 1.144 -0.550 0.438 0.598 -0.231
H22 -0.118 -0.060 -0.031 2.567 1.574 0.101
H23 -0.080 0.040 -0.064 3.302 -0.822 1.932
H24 0.011 0.013 0.003 4.985 0.873 -0.023
H25 -0.037 -0.006 -0.005 5.595 -0.442 1.079
H26 0.016 0.023 -0.005 4.133 2.150 1.960
H27 -0.032 0.000 -0.007 4.740 0.839 3.070
H28 0.001 -0.029 -0.002 -1.025 -2.310 -1.681
H29 -0.001 0.005 0.010 -2.840 -1.273 -3.011

Bond to hydrogen, length, relaxed length, force on H away from its neighbour:
C6–H18 1.079 1.079 0.011
C7–H19 1.082 1.082 0.016
C10–H20 1.411 1.086 -2.926
C11–H21 1.082 1.082 0.629
C12–H22 1.086 1.086 -0.061
C13–H23 1.079 1.079 -0.054
C14–H24 1.079 1.079 0.005
C14–H25 1.079 1.079 -0.021
C15–H26 1.079 1.079 0.019
C15–H27 1.079 1.079 -0.017
C16–H28 1.081 1.081 0.022
C17–H29 1.082 1.082 -0.011

O=C(Cc1ccccc1)C(=O)Cc1ccncc1

Energy above the relaxed shape: 8.404 eV

atom Fx Fy Fz x y z
O1 -1.295 6.207 3.676 -0.595 0.581 3.029
C2 -1.101 -7.636 -3.834 -0.117 -0.280 2.470
C3 4.630 -0.425 2.835 -1.167 -1.457 1.993
C4 1.443 -3.625 -10.328 -1.277 -1.392 0.629
C5 2.254 -1.142 4.844 -0.717 -2.422 -0.493
C6 0.956 -1.825 7.319 -0.744 -2.362 -1.913
C7 -4.163 6.159 -4.048 -1.323 -1.277 -2.325
C8 6.595 -9.923 7.748 -2.035 -0.240 -1.675
C9 -3.875 5.984 -1.315 -1.849 -0.473 -0.147
C10 1.173 -0.867 0.299 1.301 -0.484 1.978
O11 -1.386 0.844 0.367 1.834 -1.575 1.790
C12 2.817 3.062 -0.789 1.997 0.753 1.694
C13 2.403 -3.982 4.805 1.482 1.354 0.281
C14 -1.226 1.367 -2.752 0.643 2.411 0.489
C15 -3.809 7.589 -1.872 0.121 2.807 -0.695
N16 -0.268 -0.517 1.060 0.341 2.507 -1.998
C17 4.232 -8.792 -1.556 1.093 1.497 -2.049
C18 -6.415 9.736 -1.744 1.769 0.628 -0.847
H19 -0.609 -0.074 0.427 -0.629 -2.384 2.230
H20 -1.626 0.228 1.320 -2.065 -1.301 2.479
H21 -1.745 1.032 -1.669 0.005 -3.178 0.085
H22 0.756 -0.951 -1.454 -0.316 -3.171 -2.391
H23 0.062 -0.032 -1.995 -1.353 -1.112 -3.355
H24 -3.370 5.843 -2.717 -2.496 0.532 -1.950
H25 0.404 -0.886 -0.942 -2.322 0.378 0.469
H26 -0.469 -1.703 -1.335 1.967 1.596 2.501
H27 -1.005 -0.010 0.247 3.090 0.531 1.549
H28 0.414 -0.922 0.623 0.396 3.087 1.295
H29 1.598 -3.134 1.693 -0.556 3.902 -0.859
H30 -0.586 2.799 1.845 1.275 0.768 -3.035
H31 3.208 -4.404 -0.754 2.344 -0.133 -1.002

Bond to hydrogen, length, relaxed length, force on H away from its neighbour:
C3–H19 1.098 1.089 -0.144
C3–H20 1.033 1.088 2.069
C5–H21 1.195 1.082 -2.515
C6–H22 1.033 1.081 1.732
C7–H23 1.044 1.080 1.962
C8–H24 0.940 1.081 7.244
C9–H25 1.152 1.083 -1.324
C12–H26 1.167 1.089 -2.141
C12–H27 1.125 1.088 -1.007
C14–H28 1.081 1.081 -0.207
C15–H29 1.298 1.083 -3.692
C17–H30 1.240 1.083 -3.199
C18–H31 0.966 1.082 5.498